# Computed geometry (gas phase, Å, at the energy minimum)

## N#C[C@@](N)(CO)Cc1ccccc1, C10H12N2O

Rotational constants (GHz): 1.469, 0.530, 0.440

25
N#C[C@@](N)(CO)Cc1ccccc1
C -0.5348 1.7290 -0.8406
H 0.4036 2.2668 -0.8672
H -3.8883 -0.1797 -0.7535
C -2.9491 0.3542 -0.7844
H 2.8936 -0.2615 1.9516
H -0.0879 -1.6041 -0.6119
C -1.5445 2.0577 -1.7372
H 1.3257 -2.4220 -0.6137
C -0.7185 0.7074 0.0932
H -2.0954 -0.7561 0.8433
C -1.9376 0.0280 0.1137
O 1.7416 -1.8188 2.5351
C 2.1674 0.0079 -0.6372
C 0.3839 0.3206 1.0403
C -2.7532 1.3694 -1.7133
H 0.9328 1.2050 1.3653
C 2.4006 -1.1251 1.5084
H -0.0264 -0.1623 1.9255
N 2.7905 0.5157 -1.4699
H 1.1492 -2.4392 2.0944
H -3.5380 1.6265 -2.4103
N 0.7087 -1.8593 -0.0408
H -1.3876 2.8520 -2.4530
H 3.1639 -1.7471 1.0283
C 1.3998 -0.6650 0.4339

## ONCc1nnns1, C2H4N4OS

Rotational constants (GHz): 3.965, 1.348, 1.056

12
ONCc1nnns1
O -0.6054 -0.9937 1.7318
N 0.5676 1.2754 -1.4698
H -0.8378 -1.8425 2.1152
H -0.9068 -0.7717 -1.5149
S 1.3804 0.9418 0.8646
N -1.3328 -0.9957 0.4923
H 0.2837 -1.6934 -0.5893
H -1.9040 -0.1587 0.5545
C 0.4692 0.4293 -0.4732
N 1.8756 2.3013 0.0180
N 1.3712 2.3244 -1.1554
C -0.3609 -0.8164 -0.5741

## C[S@@](=O)CC(=O)/C=C/S, C5H8O2S2

Rotational constants (GHz): 1.681, 0.736, 0.577

17
C[S@@](=O)CC(=O)/C=C/S
H 1.5912 1.4422 3.3534
H -2.1200 1.6606 -1.8342
C -0.0235 -1.3384 -0.1547
O 0.4286 2.0205 -0.4136
C 0.1432 -1.0888 1.2768
C 0.7705 -0.5405 -1.1704
S 0.1457 1.1300 -1.5669
H -1.8903 0.4960 -0.5013
C -1.6076 0.7556 -1.5192
H 1.2505 0.7094 1.1100
H 1.8032 -0.3675 -0.8701
H -1.8219 -0.0663 -2.1996
H -0.3609 -1.7945 1.9247
O -0.8072 -2.1825 -0.5580
S 0.9392 0.2826 3.4690
H 0.7496 -1.0887 -2.1112
C 0.8098 -0.0296 1.7653

## C[S@@](=O)CC(=O)/C=C\S, C5H8O2S2

Rotational constants (GHz): 2.488, 0.602, 0.567

17
C[S@@](=O)CC(=O)/C=C\S
H 0.8378 2.2311 0.0734
O -0.4645 1.0325 2.2744
H -1.6639 -0.6612 0.4352
C -2.2221 0.2726 0.4584
C 1.3908 -0.4479 0.2249
H -0.4732 2.0892 -1.1361
H -2.5759 0.5372 -0.5365
C 0.5073 0.2373 -0.7090
C 1.9180 -1.6794 0.0429
H 2.5494 -2.0850 0.8233
H 1.6034 0.0640 1.1524
O 0.1107 -0.2389 -1.7698
C 0.0257 1.6062 -0.2977
S -1.1637 1.5793 1.0894
S 1.7446 -2.7668 -1.2834
H -3.0560 0.1938 1.1509
H 0.9316 -1.9641 -1.9928

## COC(=O)c1cc2ncncc2cc1C(=O)c1nccc(N)n1, C15H11N5O3

Rotational constants (GHz): 0.536, 0.173, 0.161

34
COC(=O)c1cc2ncncc2cc1C(=O)c1nccc(N)n1
C 1.3374 -3.0009 -0.1767
H 0.2230 2.0631 2.6256
H 2.1435 -1.7554 -1.7567
C -0.6120 -2.0969 0.9600
N 0.4031 2.9483 2.1832
O 0.9657 0.2290 -2.8792
H 0.2170 4.8115 -1.9635
C 0.6297 0.3534 -1.7260
C -0.5674 -0.9964 0.1436
H -3.9079 1.2098 -0.4014
C 0.4490 -0.8536 -0.8466
C -1.6540 0.0101 0.3070
H 0.0538 3.7619 2.6539
O -2.1765 0.2973 1.3537
C 0.3001 3.9500 -1.3137
C 0.3923 2.9361 0.8240
C 0.2910 4.1059 0.0554
H -3.0979 1.9312 -1.8250
N 2.2178 -5.1146 0.5154
H -1.3854 -2.1954 1.7082
H -2.6013 2.3871 -0.1697
N 0.2966 -4.2125 1.6341
N 0.5104 1.7442 0.2343
C 1.2168 -5.1240 1.4387
H 3.0512 -4.0337 -1.0149
H 1.1888 -5.9932 2.0817
C 1.3734 -1.8562 -1.0028
C 2.2633 -4.0657 -0.2702
O -2.0040 0.5329 -0.8764
C 0.5025 1.7261 -1.0984
C 0.3484 -3.1238 0.8178
H 0.2036 5.0802 0.5131
N 0.4005 2.7584 -1.9226
C -2.9724 1.5858 -0.8057

## N[C@@H]1C(=O)NC(=O)[C@@H]1c1cccs1, C8H8N2O2S

Rotational constants (GHz): 1.168, 0.599, 0.529

21
N[C@@H]1C(=O)NC(=O)[C@@H]1c1cccs1
C 1.4391 -0.9280 0.2694
N 1.8299 0.0211 1.2782
C -2.3316 1.7385 1.1629
H 1.1220 -1.2561 -3.0088
C -1.7950 2.4667 0.1429
H 1.8426 -1.9061 0.5477
C -0.8608 0.1769 0.2656
H -3.0811 2.1221 1.8364
H -2.0741 -0.3113 1.9706
C -1.7918 0.4244 1.2331
N 0.9878 -1.1752 -2.0132
C 1.9571 -0.6868 -1.1512
H 2.8394 0.0911 1.2989
H 1.4754 0.9420 1.0513
C -0.0812 -1.0884 0.0689
O -1.1289 -2.0749 -1.9227
O 3.0116 -0.2070 -1.4752
H -2.0175 3.4799 -0.1450
S -0.6408 1.5611 -0.7428
H -0.5070 -1.8484 0.7197
C -0.1951 -1.5415 -1.3868